Calculated bond dissociation enthalpy by substituent (isolated molecules, 298.15 K, machine-learned potential, ±0.019 eV)

substituent: molecule | product | bond dissociation enthalpy (eV)
- formyl: O=CCNCC1CC1 | O=C[CH]NCC1CC1 + [H] | 3.188
- ethynyl: C#CCNCC1CC1 | C#C[CH]NCC1CC1 + [H] | 3.526
- mercapto: SCNCC1CC1 | S[CH]NCC1CC1 + [H] | 3.902
- isopropyl: CC(C)CNCC1CC1 | CC(C)[CH]NCC1CC1 + [H] | 3.981
- H: CNCC1CC1 | [CH2]NCC1CC1 + [H] | 4.003